Computed conformers of CN(C)c1ccc(OC2CCNCC2)nc1C(=O)O (gas phase, atoms numbered as in the SMILES, hydrogens last, ±0.4 kJ/mol):

conformer	shape	energy above the lowest (kJ/mol)
1	C1-N2-C4-C5 -127°; C6-C7-O8-C9 180°; C7-O8-C9-C10 -79°; N15-C16-C17-O18 -173°; C16-C17-O19-H38 -1°; O8 on C9 equatorial; hydrogen bond O19-H···N15 1.89 Å	0.0
2	C1-N2-C4-C5 145°; C6-C7-O8-C9 178°; C7-O8-C9-C10 -81°; N15-C16-C17-O18 137°; C16-C17-O19-H38 176°; O8 on C9 equatorial	12.8
3	C1-N2-C4-C5 15°; C6-C7-O8-C9 5°; C7-O8-C9-C10 -164°; N15-C16-C17-O18 -176°; C16-C17-O19-H38 0°; O8 on C9 equatorial; hydrogen bond O19-H···N15 1.87 Å	13.7
4	C1-N2-C4-C5 75°; C6-C7-O8-C9 -179°; C7-O8-C9-C10 -158°; N15-C16-C17-O18 -138°; C16-C17-O19-H38 -176°; O8 on C9 equatorial	14.9